Computed reaction enthalpies from bond strengths (gas phase, 298.15 K, bond dissociation enthalpies in kJ/mol, ±3 kJ/mol)

Nc1ccc(C(NC2CC2)C(=O)O)cc1 + Cl (hydrogen chloride) -> NCl + O=C(O)C(NC1CC1)c1ccccc1
Broken: N-C in Nc1ccc(C(NC2CC2)C(=O)O)cc1 437.0, Cl-H in Cl (hydrogen chloride) 431.1
Formed: N-Cl in NCl 256.4, C-H in O=C(O)C(NC1CC1)c1ccccc1 472.1
ΔH = 868.1 - 728.5 = 139.6 kJ/mol